# Calculated conformers (gas phase, atoms numbered as in the SMILES, hydrogens last, from a machine-learned potential, ±0.1 kcal/mol)

## O=C(/C=C(/O)[N+](=O)[O-])COc1ccccc1

| conformer | shape | ΔE (kcal/mol) |
| --- | --- | --- |
| 1 | O1-C2-C3-C4 133°; C3-C4-O5-H18 -176°; C3-C4-N6-O7 170°; O1-C2-C9-O10 168°; C2-C9-O10-C11 -73°; hydrogen bond O5-H···O7 1.93 Å | 0.00 |
| 2 | O1-C2-C3-C4 -127°; C3-C4-O5-H18 178°; C3-C4-N6-O7 9°; O1-C2-C9-O10 -172°; C2-C9-O10-C11 -175°; hydrogen bond O5-H···O8 1.92 Å | 0.66 |

## O=C(/C=C(\O)[N+](=O)[O-])Cc1ccco1

| conformer | shape | ΔE (kcal/mol) |
| --- | --- | --- |
| 1 | O1-C2-C3-C4 0°; C3-C4-O5-H16 0°; C3-C4-N6-O7 180°; O1-C2-C9-C10 143°; C2-C9-C10-C11 114°; hydrogen bond O5-H···O1 1.65 Å | 0.00 |
| 2 | O1-C2-C3-C4 0°; C3-C4-O5-H16 0°; C3-C4-N6-O7 176°; O1-C2-C9-C10 141°; C2-C9-C10-C11 115°; hydrogen bond O5-H···O1 1.65 Å | 0.00 |
| 3 | O1-C2-C3-C4 -1°; C3-C4-O5-H16 0°; C3-C4-N6-O7 175°; O1-C2-C9-C10 130°; C2-C9-C10-C11 -90°; hydrogen bond O5-H···O1 1.65 Å | 0.16 |
| 4 | O1-C2-C3-C4 -1°; C3-C4-O5-H16 0°; C3-C4-N6-O7 4°; O1-C2-C9-C10 -123°; C2-C9-C10-C11 96°; hydrogen bond O5-H···O1 1.65 Å | 0.20 |
| 5 | O1-C2-C3-C4 0°; C3-C4-O5-H16 0°; C3-C4-N6-O7 3°; O1-C2-C9-C10 14°; C2-C9-C10-C11 -108°; hydrogen bond O5-H···O1 1.64 Å | 1.12 |

## O=C(/C=C(/O)[SiH3])Cc1ccc(Cl)cc1

| conformer | shape | ΔE (kcal/mol) |
| --- | --- | --- |
| 1 | O1-C2-C3-C4 0°; C3-C4-O5-H16 180°; O1-C2-C7-C8 102°; C2-C7-C8-C9 115° | 0.00 |
| 2 | O1-C2-C3-C4 0°; C3-C4-O5-H16 180°; O1-C2-C7-C8 105°; C2-C7-C8-C9 104° | 0.04 |
| 3 | O1-C2-C3-C4 1°; C3-C4-O5-H16 -180°; O1-C2-C7-C8 119°; C2-C7-C8-C9 -67° | 0.07 |
| 4 | O1-C2-C3-C4 0°; C3-C4-O5-H16 -180°; O1-C2-C7-C8 3°; C2-C7-C8-C9 88° | 0.80 |
| 5 | O1-C2-C3-C4 0°; C3-C4-O5-H16 1°; O1-C2-C7-C8 114°; C2-C7-C8-C9 -61° | 2.19 |

## O=C(/C=C(\O)[SiH3])Cc1cccs1

| conformer | shape | ΔE (kcal/mol) |
| --- | --- | --- |
| 1 | O1-C2-C3-C4 0°; C3-C4-O5-H14 0°; O1-C2-C7-C8 129°; C2-C7-C8-C9 110°; hydrogen bond O5-H···O1 1.69 Å | 0.00 |
| 2 | O1-C2-C3-C4 0°; C3-C4-O5-H14 0°; O1-C2-C7-C8 -121°; C2-C7-C8-C9 67°; hydrogen bond O5-H···O1 1.70 Å | 0.14 |
| 3 | O1-C2-C3-C4 -1°; C3-C4-O5-H14 0°; O1-C2-C7-C8 -117°; C2-C7-C8-C9 68°; hydrogen bond O5-H···O1 1.70 Å | 0.15 |

## O=C(/C=C(/O)c1ccc(C(F)(F)F)cc1)CF

| conformer | shape | ΔE (kcal/mol) |
| --- | --- | --- |
| 1 | O1-C2-C3-C4 0°; C3-C4-O5-H19 179°; C3-C4-C6-C7 93°; C8-C9-C10-F11 88°; O1-C2-C16-F17 179° | 0.00 |
| 2 | O1-C2-C3-C4 -2°; C3-C4-O5-H19 -180°; C3-C4-C6-C7 -94°; C8-C9-C10-F11 -151°; O1-C2-C16-F17 180° | 0.08 |
| 3 | O1-C2-C3-C4 150°; C3-C4-O5-H19 -8°; C3-C4-C6-C7 -45°; C8-C9-C10-F11 -158°; O1-C2-C16-F17 157° | 1.25 |
| 4 | O1-C2-C3-C4 -2°; C3-C4-O5-H19 179°; C3-C4-C6-C7 96°; C8-C9-C10-F11 81°; O1-C2-C16-F17 -2° | 1.85 |
| 5 | O1-C2-C3-C4 179°; C3-C4-O5-H19 2°; C3-C4-C6-C7 -102°; C8-C9-C10-F11 44°; O1-C2-C16-F17 -5° | 2.99 |

## O=C(/C=C(\O)c1ccc(C(F)(F)F)cc1)CF

| conformer | shape | ΔE (kcal/mol) |
| --- | --- | --- |
| 1 | O1-C2-C3-C4 1°; C3-C4-O5-H19 0°; C3-C4-C6-C7 163°; C8-C9-C10-F11 81°; O1-C2-C16-F17 -179°; hydrogen bond O5-H···O1 1.63 Å | 0.00 |
| 2 | O1-C2-C3-C4 0°; C3-C4-O5-H19 0°; C3-C4-C6-C7 19°; C8-C9-C10-F11 97°; O1-C2-C16-F17 3°; hydrogen bond O5-H···O1 1.65 Å | 2.64 |